## Reaction enthalpies from bond strengths (calculated, gas phase, 298.15 K, bond dissociation enthalpies in kJ/mol, machine-learned potential, ±2 kJ/mol)

NCCC(O)CC=O + water (O) -> ethanolamine (NCCO) + O=CCCO; broken C-C in NCCC(O)CC=O 367.6, O-H in water (O) 496.4; formed C-O in ethanolamine (NCCO) 404.8, C-H in O=CCCO 397.6; ΔH 864.0 - 802.4 = 61.6 kJ/mol